Proton affinities, computed (gas phase, 298.15 K, from a machine-learned potential, ±2 kJ/mol)

OCCn1nnnc1F:

ion formed: atom, proton affinity (kJ/mol)
OCCn1n[nH+]nc1F: N, 861.3
OCCn1nn[nH+]c1F: N, 858.2
OCCn1[nH+]nnc1F: N, 823.2

CC(=O)Oc1cc(-c2ccccc2)n[nH]1:

CC(=O)Oc1cc(-c2ccccc2)[nH+][nH]1: N, 937.0
CC(=[OH+])Oc1cc(-c2ccccc2)n[nH]1: O, 796.6

O=C(CS)N=Cc1ccncc1:

O=C(CS)N=Cc1cc[nH+]cc1: N, 922.7
O=C(CS)[NH+]=Cc1ccncc1: N, 894.5
[OH+]=C(CS)N=Cc1ccncc1: O, 854.4

COC(=O)COC(=O)CCc1ccccc1:

COC(=[OH+])COC(=O)CCc1ccccc1: O, 866.1
COC(=O)COC(=[OH+])CCc1ccccc1: O, 864.0
COC(=O)C[OH+]C(=O)CCc1ccccc1: O, 806.9

C#CCC(O)C=C:

C#CCC([OH2+])C=C: O, 807.5

CC(=O)c1cccnn1:

CC(=O)c1cccn[nH+]1: N, 906.4
CC(=O)c1ccc[nH+]n1: N, 899.3
CC(=[OH+])c1cccnn1: O, 839.8

CC(OCOC(=O)n1nc(C(F)(F)F)nc1Cl)SCB(O)O:

CC(OCOC(=O)n1[nH+]c(C(F)(F)F)nc1Cl)SCB(O)O: N, 880.2
CC(OCOC(=O)n1nc(C(F)(F)F)[nH+]c1Cl)SCB(O)O: N, 869.6
CC(OCOC(=[OH+])n1nc(C(F)(F)F)nc1Cl)SCB(O)O: O, 834.5
CC(OCOC(=O)n1nc(C(F)(F)F)nc1Cl)[SH+]CB(O)O: S, 829.5

CNC(=O)C(N)c1ccncc1:

CNC(=O)C(N)c1cc[nH+]cc1: N, 956.3
CNC(=O)C([NH3+])c1ccncc1: N, 924.5
CNC(=[OH+])C(N)c1ccncc1: O, 918.5

CSc1nnsn1:

CSc1nsn[nH+]1: N, 845.2
CSc1nns[nH+]1: N, 809.2
CSc1n[nH+]sn1: N, 805.7
C[SH+]c1nnsn1: S, 758.1

O=C(NC1(F)CCCO1)c1nc(B(O)O)oc1NCB(O)O:

OB(O)CNc1oc(B(O)O)nc1C(=[OH+])NC1(F)CCCO1: O, 924.5
O=C(NC1(F)CCCO1)c1nc(B(O)O)oc1[NH2+]CB(O)O: N, 884.4
O=C(NC1(F)CCCO1)c1[nH+]c(B(O)O)oc1NCB(O)O: N, 880.7
O=C(NC1(F)CCCO1)c1nc(B(O)[OH2+])oc1NCB(O)O: O, 763.5
O=C(NC1(F)CCCO1)c1nc(B(O)O)oc1NCB(O)[OH2+]: O, 744.7

O=C(OCCCO)OCc1ccc(Cl)cc1:

OCCCOC(=[OH+])OCc1ccc(Cl)cc1: O, 878.3
O=C(OCc1ccc(Cl)cc1)[OH+]CCCO: O, 819.2

CCc1nc(C#Cc2nc(S)nnc2OCCNC)[nH]c1Br:

CCc1nc(C#Cc2nc(S)nnc2OCC[NH2+]C)[nH]c1Br: N, 983.0
CCc1[nH+]c(C#Cc2nc(S)nnc2OCCNC)[nH]c1Br: N, 976.1
CCc1nc(C#Cc2nc(S)[nH+]nc2OCCNC)[nH]c1Br: N, 943.9
CCc1nc(C#Cc2[nH+]c(S)nnc2OCCNC)[nH]c1Br: N, 913.5
CCc1nc(C#Cc2nc(S)n[nH+]c2OCCNC)[nH]c1Br: N, 901.3
CCc1nc(C#Cc2nc([SH2+])nnc2OCCNC)[nH]c1Br: S, 789.8